**Calculated isomers (isolated molecules, 298.15 K, ±0.012 eV)**

C11H15N3:

isomer: enthalpy above the lowest of these (eV)
- c1cnc2c(c1)CCC[C@H]1NCN[C@H]21: 0.000
- c1cnc2c(c1)CCC[C@H]1NCN[C@@H]21: 0.024

C10H14BBrN4O4:

- CC(=O)Nc1cc(B(O)O)c(N(N)/C=N/O)c(C)c1Br: 0.000
- CC(=O)Nc1cc(B(O)O)c(N(N)/C=N\O)c(C)c1Br: 0.028